# Computed conformers (isolated molecules, atoms numbered as in the SMILES, hydrogens last, from a machine-learned potential, ±0.004 eV)

## COC(=O)[C@@H]1C[C@@H](OC(C)=O)CCC1=O

| conformer | shape | energy above the lowest (eV) |
| --- | --- | --- |
| 1 | C1-O2-C3-O4 4°; O2-C3-C5-C6 -155°; C6-C7-O8-C9 -157°; C7-O8-C9-C10 180° | 0.000 |
| 2 | C1-O2-C3-O4 5°; O2-C3-C5-C6 -154°; C6-C7-O8-C9 -82°; C7-O8-C9-C10 -179° | 0.009 |
| 3 | C1-O2-C3-O4 -2°; O2-C3-C5-C6 -75°; C6-C7-O8-C9 -81°; C7-O8-C9-C10 180° | 0.040 |
| 4 | C1-O2-C3-O4 -4°; O2-C3-C5-C6 41°; C6-C7-O8-C9 -158°; C7-O8-C9-C10 180° | 0.041 |
| 5 | C1-O2-C3-O4 0°; O2-C3-C5-C6 -76°; C6-C7-O8-C9 -159°; C7-O8-C9-C10 -179° | 0.065 |

## COC(=O)[C@@H]1C[C@@H](S(C)(=O)=O)CCC1=O

| conformer | shape | energy above the lowest (eV) |
| --- | --- | --- |
| 1 | C1-O2-C3-O4 5°; O2-C3-C5-C6 -157°; C6-C7-S8-C9 -68° | 0.000 |
| 2 | C1-O2-C3-O4 1°; O2-C3-C5-C6 -96°; C6-C7-S8-C9 -68° | 0.027 |
| 3 | C1-O2-C3-O4 -1°; O2-C3-C5-C6 -86°; C6-C7-S8-C9 62° | 0.039 |
| 4 | C1-O2-C3-O4 -5°; O2-C3-C5-C6 42°; C6-C7-S8-C9 -67° | 0.071 |
| 5 | C1-O2-C3-O4 -4°; O2-C3-C5-C6 38°; C6-C7-S8-C9 -164° | 0.081 |